Computed bond dissociation enthalpy by substituent (isolated molecules, 298.15 K, ±0.02 eV)

| substituent | molecule | product | bond dissociation enthalpy (eV) |
| --- | --- | --- | --- |
| hydroxymethyl | CC(=O)NCC(O)(O)CO | CC(=O)NC[C](O)CO + [OH] | 4.338 |
| 4-chlorophenyl | CC(=O)NCC(O)(O)c1ccc(Cl)cc1 | CC(=O)NC[C](O)c1ccc(Cl)cc1 + [OH] | 3.803 |
| 2-oxopropyl | CC(=O)CC(O)(O)CNC(C)=O | CC(=O)C[C](O)CNC(C)=O + [OH] | 4.213 |
| cyano | CC(=O)NCC(O)(O)C#N | CC(=O)NC[C](O)C#N + [OH] | 3.804 |
| H | CC(=O)NCC(O)O | CC(=O)NC[CH]O + [OH] | 4.258 |
| methoxy | COC(O)(O)CNC(C)=O | CO[C](O)CNC(C)=O + [OH] | 4.501 |
| 2-furyl | CC(=O)NCC(O)(O)c1ccco1 | CC(=O)NC[C](O)c1ccco1 + [OH] | 3.706 |

| substituent | molecule | product | bond dissociation enthalpy (eV) |
| --- | --- | --- | --- |
| methoxy | COC1=CCCC1Br | COC1=[C]CCC1Br + [H] | 5.005 |
| acetyl | CC(=O)C1=CCCC1Br | CC(=O)C1=[C]CCC1Br + [H] | 4.938 |
| phenoxy | BrC1CCC=C1Oc1ccccc1 | BrC1CC[C]=C1Oc1ccccc1 + [H] | 5.028 |
| methylsulfonyl | CS(=O)(=O)C1=CCCC1Br | CS(=O)(=O)C1=[C]CCC1Br + [H] | 5.048 |
| H | BrC1C=CCC1 | BrC1C=[C]CC1 + [H] | 4.956 |
| 4-fluorophenyl | Fc1ccc(C2=CCCC2Br)cc1 | Fc1ccc(C2=[C]CCC2Br)cc1 + [H] | 4.909 |

| substituent | molecule | product | bond dissociation enthalpy (eV) |
| --- | --- | --- | --- |
| 4-pyridyl | O=[N+]([O-])CC(CO)c1ccncc1 | [CH2][N+](=O)[O-] + OC[CH]c1ccncc1 | 3.439 |
| chloromethyl | O=[N+]([O-])CC(CO)CCl | [CH2][N+](=O)[O-] + OC[CH]CCl | 3.858 |
| acetoxy | CC(=O)OC(CO)C[N+](=O)[O-] | CC(=O)O[CH]CO + [CH2][N+](=O)[O-] | 3.873 |
| H | O=[N+]([O-])CCCO | [CH2][N+](=O)[O-] + [CH2]CO | 3.974 |
| amino | NC(CO)C[N+](=O)[O-] | N[CH]CO + [CH2][N+](=O)[O-] | 3.680 |
| difluoromethyl | O=[N+]([O-])CC(CO)C(F)F | [CH2][N+](=O)[O-] + OC[CH]C(F)F | 3.951 |